Calculated bonds broken and formed (gas phase, 298.15 K, bond dissociation enthalpies in kJ/mol, ±2 kJ/mol)

CCOc1ccsc1 + C → Cc1ccsc1 + CCO
Broken: C-O in CCOc1ccsc1 431.1, C-H in C 438.0
Formed: C-C in Cc1ccsc1 443.4, O-H in CCO 438.5
ΔH = 869.1 - 881.9 = -12.8 kJ/mol